Geometry and vibrations of CS[C@H]1S[C@H](N(C)C)CC[C@H]1NC(=O)[C@H]1CC[C@H]2CCC[C@@H]2C1, C18H32N2OS2, computed (gas phase, Å, at the energy minimum):

Frequencies (harmonic, cm-1): 10, 22, 35, 56, 67, 68, 75, 82, 100, 104, 138, 161, 168, 173, 194, 216, 219, 231, 240, 248, 266, 281, 315, 324, 330, 339, 359, 376, 397, 425, 453, 468, 488, 493, 502, 524, 547, 577, 603, 621, 653, 688, 720, 746, 767, 781, 803, 812, 840, 856, 864, 878, 906, 914, 935, 940, 943, 970, 975, 981, 996, 999, 1022, 1040, 1053, 1070, 1074, 1074, 1099, 1101, 1110, 1122, 1126, 1133, 1147, 1153, 1167, 1173, 1182, 1186, 1209, 1218, 1223, 1230, 1237, 1251, 1265, 1272, 1283, 1284, 1295, 1310, 1322, 1324, 1326, 1328, 1334, 1343, 1350, 1354, 1365, 1370, 1380, 1389, 1391, 1405, 1411, 1415, 1421, 1447, 1472, 1475, 1478, 1487, 1488, 1492, 1492, 1492, 1497, 1500, 1500, 1505, 1507, 1520, 1521, 1533, 1735, 2964, 2974, 2978, 3010, 3012, 3015, 3023, 3027, 3035, 3036, 3037, 3039, 3048, 3053, 3063, 3065, 3073, 3076, 3077, 3079, 3082, 3086, 3086, 3089, 3094, 3095, 3113, 3124, 3130, 3139, 3147, 3618
Zero-point energy: 13.280 eV
Entropy at 298.15 K (vibrations below 60 cm^-1 counted as 60): 694.2 J/(mol K)
Rotational constants (GHz): 0.518, 0.104, 0.099

55
CS[C@H]1S[C@H](N(C)C)CC[C@H]1NC(=O)[C@H]1CC[C@H]2CCC[C@@H]2C1
H -2.77 1.31 1.57
H 2.92 -4.08 -1.38
C -1.68 2.96 2.34
C 1.41 1.75 -2.06
H 0.48 2.17 -1.68
C 2.03 -3.45 -1.42
H 1.29 1.27 2.10
C -3.86 2.37 3.09
S 2.01 0.45 -0.97
H -1.45 3.38 3.33
H 1.38 -0.86 1.66
H 2.02 -4.70 -5.16
H 0.01 -0.30 3.59
H -4.25 4.52 2.95
H 0.27 3.44 1.51
H 1.34 -4.89 -3.55
C -1.90 0.68 3.40
C 0.34 1.55 2.56
H 1.26 1.34 -3.06
N 0.53 -1.18 1.22
S 0.63 -1.53 -2.83
H -0.58 2.14 0.69
H 1.17 -4.10 -1.56
H 3.73 -1.62 -4.48
C -0.52 0.30 2.84
O -1.66 -0.72 0.96
N 2.57 -3.21 -3.82
H -4.78 3.62 1.54
C 0.65 -1.79 -0.08
H -4.72 1.72 2.98
H 2.96 -1.79 -2.40
H 1.81 -3.39 0.72
H 2.17 2.52 -2.09
H 0.66 -3.69 -4.66
C 1.59 -4.17 -4.32
H -2.29 4.96 1.68
C 0.65 -0.74 -1.20
C -2.57 1.75 2.55
H -1.76 1.08 4.42
C 2.18 -2.53 -2.62
C 2.98 -2.30 -4.87
H -2.52 -0.21 3.48
C 1.88 -2.69 -0.11
H -0.29 -0.18 -1.14
H 2.15 -1.71 -5.27
H 3.42 -2.87 -5.69
H 0.58 2.02 3.52
H -2.66 3.66 0.56
C -0.63 -0.56 1.60
H -3.74 2.58 4.15
C -3.99 3.69 2.29
C -2.62 3.93 1.62
C -0.38 2.57 1.68
H -0.25 -2.40 -0.24
H 2.78 -2.08 0.06